## Computed geometry (gas phase, Å, at the energy minimum)

34
C13H17NO2Si
C 1.438 -1.421 0.750
H -1.050 3.490 -2.259
C 1.346 -0.234 1.485
C 2.271 2.020 1.236
H -1.603 2.909 -3.826
C -1.552 -0.320 -3.427
C 1.419 -2.653 1.386
C 1.205 -1.531 3.527
H 0.750 2.297 -0.843
H 2.940 1.836 2.064
Si -1.612 1.071 -2.182
H -3.436 2.098 -0.853
N 1.268 -3.986 3.444
H 0.038 2.559 -3.293
H 1.539 -1.375 -0.324
C 1.299 -2.685 2.767
H -0.729 -0.289 -0.186
H 1.141 0.607 3.445
C 0.523 1.368 -0.328
H -1.895 -1.257 -2.984
C -0.995 2.653 -2.957
H 1.111 -1.603 4.599
O 1.200 -3.989 4.665
C -3.366 1.290 -1.582
C 1.408 1.083 0.808
C -0.520 0.625 -0.739
H -0.538 -0.476 -3.796
H 1.497 -3.577 0.835
O 1.312 -4.989 2.747
H 2.322 2.985 0.751
C 1.228 -0.307 2.874
H -3.737 0.380 -1.108
H -4.033 1.528 -2.413
H -2.193 -0.105 -4.284

Structure: C=C(/C=C/[Si](C)(C)C)c1ccc([N+](=O)[O-])cc1